Conformers of CC[C@@H](F)CCOC (calculated, gas phase, atoms numbered as in the SMILES, hydrogens last, machine-learned potential, ±0.1 kcal/mol)

conformer: shape | energy above the lowest (kcal/mol)
- 1: C1-C2-C3-F4 59°; C2-C3-C5-C6 177°; C3-C5-C6-O7 -65°; C5-C6-O7-C8 178° | 0.00
- 2: C1-C2-C3-F4 173°; C2-C3-C5-C6 179°; C3-C5-C6-O7 -66°; C5-C6-O7-C8 177° | 0.57
- 3: C1-C2-C3-F4 -63°; C2-C3-C5-C6 174°; C3-C5-C6-O7 -66°; C5-C6-O7-C8 177° | 0.65
- 4: C1-C2-C3-F4 59°; C2-C3-C5-C6 61°; C3-C5-C6-O7 54°; C5-C6-O7-C8 179° | 0.93
- 5: C1-C2-C3-F4 -65°; C2-C3-C5-C6 58°; C3-C5-C6-O7 56°; C5-C6-O7-C8 179° | 1.22